Computed conformers of NC[C@@]1(/C=N\O)CC[C@@H](Cl)C1 (isolated molecules, atoms numbered as in the SMILES, hydrogens last, ±0.1 kcal/mol)

| conformer | shape | energy above the lowest (kcal/mol) |
| --- | --- | --- |
| 1 | H12-N1-C2-C3 -69°; N1-C2-C3-C4 -59°; C2-C3-C4-N5 178°; C4-N5-O6-H17 -180° | 0.00 |
| 2 | H12-N1-C2-C3 165°; N1-C2-C3-C4 52°; C2-C3-C4-N5 62°; C4-N5-O6-H17 179° | 0.44 |
| 3 | H12-N1-C2-C3 -59°; N1-C2-C3-C4 65°; C2-C3-C4-N5 -175°; C4-N5-O6-H17 179° | 0.88 |
| 4 | H12-N1-C2-C3 -85°; N1-C2-C3-C4 62°; C2-C3-C4-N5 175°; C4-N5-O6-H17 180° | 0.89 |
| 5 | H12-N1-C2-C3 166°; N1-C2-C3-C4 60°; C2-C3-C4-N5 68°; C4-N5-O6-H17 179° | 1.08 |